Conformers, computed (isolated molecules, atoms numbered as in the SMILES, hydrogens last, ±0.4 kJ/mol)

**COC(=O)[C@@]1(C(N)=O)C[C@@]2([N+](=O)[O-])CC[C@@H]2CCC[C@H]1C**

| conformer | shape | energy above the lowest (kJ/mol) |
| --- | --- | --- |
| 1 | C1-O2-C3-O4 1°; O2-C3-C5-C6 136°; C3-C5-C6-N7 33°; C5-C6-N7-H25 -4°; C9-C10-N11-O12 -134°; hydrogen bond N7-H···O4 1.96 Å | 0.0 |
| 2 | C1-O2-C3-O4 1°; O2-C3-C5-C6 129°; C3-C5-C6-N7 33°; C5-C6-N7-H25 172°; C9-C10-N11-O12 50°; hydrogen bond N7-H···O4 1.98 Å | 0.1 |
| 3 | C1-O2-C3-O4 -1°; O2-C3-C5-C6 45°; C3-C5-C6-N7 48°; C5-C6-N7-H25 166°; C9-C10-N11-O12 48° | 3.6 |
| 4 | C1-O2-C3-O4 6°; O2-C3-C5-C6 77°; C3-C5-C6-N7 172°; C5-C6-N7-H25 -179°; C9-C10-N11-O12 29°; hydrogen bond N7-H···O12 2.11 Å | 4.8 |

**COC(=O)[C@@]1(C(N)=O)C[C@@]2([N+](=O)[O-])CC[C@H]2CCC[C@H]1C**

| conformer | shape | energy above the lowest (kJ/mol) |
| --- | --- | --- |
| 1 | C1-O2-C3-O4 1°; O2-C3-C5-C6 120°; C3-C5-C6-N7 25°; C5-C6-N7-H25 12°; C9-C10-N11-O12 44°; hydrogen bond N7-H···O4 2.03 Å | 0.0 |
| 2 | C1-O2-C3-O4 5°; O2-C3-C5-C6 55°; C3-C5-C6-N7 -142°; C5-C6-N7-H25 -16°; C9-C10-N11-O12 -114° | 0.3 |
| 3 | C1-O2-C3-O4 6°; O2-C3-C5-C6 57°; C3-C5-C6-N7 -149°; C5-C6-N7-H25 -165°; C9-C10-N11-O12 73°; hydrogen bond N7-H···O13 2.24 Å | 0.7 |
| 4 | C1-O2-C3-O4 -4°; O2-C3-C5-C6 -113°; C3-C5-C6-N7 -142°; C5-C6-N7-H25 -14°; C9-C10-N11-O12 -115° | 7.2 |

**COC(=O)[C@@]1(C(N)=O)CNC[C@H]1C(N)=O**

| conformer | shape | energy above the lowest (kJ/mol) |
| --- | --- | --- |
| 1 | C1-O2-C3-O4 -1°; O2-C3-C5-C6 -27°; C3-C5-C6-N7 -72°; C5-C6-N7-H19 1°; C11-C12-C13-N14 -12°; hydrogen bond N7-H···O15 1.90 Å | 0.0 |
| 2 | C1-O2-C3-O4 3°; O2-C3-C5-C6 150°; C3-C5-C6-N7 51°; C5-C6-N7-H19 -26°; C11-C12-C13-N14 177°; hydrogen bond N7-H···O4 1.99 Å; hydrogen bond N14-H···O8 2.25 Å | 3.6 |
| 3 | C1-O2-C3-O4 6°; O2-C3-C5-C6 -115°; C3-C5-C6-N7 -43°; C5-C6-N7-H19 14°; C11-C12-C13-N14 -102°; hydrogen bond N7-H···O4 2.01 Å; hydrogen bond N10-H···O8 2.30 Å | 3.9 |
| 4 | C1-O2-C3-O4 -6°; O2-C3-C5-C6 80°; C3-C5-C6-N7 43°; C5-C6-N7-H19 175°; C11-C12-C13-N14 61°; hydrogen bond N14-H···N10 2.10 Å | 9.0 |
| 5 | C1-O2-C3-O4 4°; O2-C3-C5-C6 151°; C3-C5-C6-N7 62°; C5-C6-N7-H19 -171°; C11-C12-C13-N14 176°; hydrogen bond N7-H···O4 2.15 Å; hydrogen bond N14-H···O8 2.12 Å | 9.7 |

**COC(=O)[C@@]1(C(N)=O)NCC[C@@](B(O)O)(N(C)C)[C@@H]1C**

| conformer | shape | energy above the lowest (kJ/mol) |
| --- | --- | --- |
| 1 | C1-O2-C3-O4 -1°; O2-C3-C5-C6 74°; C3-C5-C6-N7 124°; C5-C6-N7-H24 172°; C11-C12-B13-O14 28°; C3 on C5 axial; C6 on C5 equatorial; B13 on C12 equatorial; N16 on C12 axial; C20 on C19 axial | 0.0 |
| 2 | C1-O2-C3-O4 -2°; O2-C3-C5-C6 26°; C3-C5-C6-N7 76°; C5-C6-N7-H24 15°; C11-C12-B13-O14 -8°; C3 on C5 equatorial; C6 on C5 axial; B13 on C12 axial; N16 on C12 equatorial; C20 on C19 equatorial | 14.6 |
| 3 | C1-O2-C3-O4 -2°; O2-C3-C5-C6 26°; C3-C5-C6-N7 75°; C5-C6-N7-H24 177°; C11-C12-B13-O14 169°; C3 on C5 equatorial; C6 on C5 axial; B13 on C12 axial; N16 on C12 equatorial; C20 on C19 equatorial | 17.6 |

**COC(=O)[C@@]1(C(N)=O)NCC[C@@](B(O)O)(N(C)C)[C@H]1C**

| conformer | shape | energy above the lowest (kJ/mol) |
| --- | --- | --- |
| 1 | C1-O2-C3-O4 -1°; O2-C3-C5-C6 51°; C3-C5-C6-N7 88°; C5-C6-N7-H24 7°; C11-C12-B13-O14 -146°; C3 on C5 equatorial; C6 on C5 axial; B13 on C12 axial; N16 on C12 equatorial; C20 on C19 axial; hydrogen bond O14-H···O8 1.81 Å | 0.0 |
| 2 | C1-O2-C3-O4 -1°; O2-C3-C5-C6 51°; C3-C5-C6-N7 90°; C5-C6-N7-H24 -179°; C11-C12-B13-O14 -147°; C3 on C5 equatorial; C6 on C5 axial; B13 on C12 axial; N16 on C12 equatorial; C20 on C19 axial; hydrogen bond O14-H···O8 1.83 Å | 17.1 |
| 3 | C1-O2-C3-O4 1°; O2-C3-C5-C6 -128°; C3-C5-C6-N7 79°; C5-C6-N7-H24 16°; C11-C12-B13-O14 166°; C3 on C5 equatorial; C6 on C5 axial; B13 on C12 axial; N16 on C12 equatorial; C20 on C19 axial | 32.0 |
| 4 | C1-O2-C3-O4 1°; O2-C3-C5-C6 -106°; C3-C5-C6-N7 -38°; C5-C6-N7-H24 -171°; C11-C12-B13-O14 22°; C3 on C5 equatorial; C6 on C5 axial; B13 on C12 axial; N16 on C12 equatorial; C20 on C19 axial; hydrogen bond N7-H···O4 2.07 Å | 33.9 |
| 5 | C1-O2-C3-O4 0°; O2-C3-C5-C6 -110°; C3-C5-C6-N7 -71°; C5-C6-N7-H24 168°; C11-C12-B13-O14 35°; hydrogen bond N7-H···O4 2.29 Å | 45.0 |

**COC(=O)[C@@]1(C(N)=O)NCC[C@](B(O)O)(N(C)C)[C@H]1C**

| conformer | shape | energy above the lowest (kJ/mol) |
| --- | --- | --- |
| 1 | C1-O2-C3-O4 0°; O2-C3-C5-C6 77°; C3-C5-C6-N7 -67°; C5-C6-N7-H24 168°; C11-C12-B13-O14 -31°; C3 on C5 equatorial; C6 on C5 axial; B13 on C12 equatorial; N16 on C12 axial; C20 on C19 axial | 0.0 |
| 2 | C1-O2-C3-O4 2°; O2-C3-C5-C6 77°; C3-C5-C6-N7 99°; C5-C6-N7-H24 20°; C11-C12-B13-O14 -23°; C3 on C5 equatorial; C6 on C5 axial; B13 on C12 equatorial; N16 on C12 axial; C20 on C19 axial | 10.1 |
| 3 | C1-O2-C3-O4 -2°; O2-C3-C5-C6 50°; C3-C5-C6-N7 -95°; C5-C6-N7-H24 19°; C11-C12-B13-O14 -137°; hydrogen bond O15-H···N9 1.87 Å | 11.3 |
| 4 | C1-O2-C3-O4 0°; O2-C3-C5-C6 -135°; C3-C5-C6-N7 82°; C5-C6-N7-H24 5°; C11-C12-B13-O14 145°; hydrogen bond N9-H···N16 2.22 Å | 23.2 |
| 5 | C1-O2-C3-O4 -1°; O2-C3-C5-C6 46°; C3-C5-C6-N7 79°; C5-C6-N7-H24 -180°; C11-C12-B13-O14 81° | 29.8 |